**Bond dissociation enthalpies, computed (gas phase, 298.15 K, ±0.02 eV)**

**C=CCCC(C)C(N)=O**

| bond | radicals formed | bond dissociation enthalpy (eV) |
| --- | --- | --- |
| C-C | [CH]=C + [CH2]CC(C)C(N)=O | 4.406 |
| C-C | [CH2]C=C + [CH2]C(C)C(N)=O | 3.323 |
| C-C | [CH2]CC=C + C[CH]C(N)=O | 3.638 |
| C-C | C=CCC[CH]C(N)=O + [CH3] | 3.666 |
| C-C | C=CCC[CH]C + N[C]=O | 3.771 |
| C-N | C=CCCC(C)[C]=O + [NH2] | 4.314 |
| C-H | [CH]=CCCC(C)C(N)=O + [H] | 4.808 |
| C-H | C=[C]CCC(C)C(N)=O + [H] | 4.665 |
| C-H | C=C[CH]CC(C)C(N)=O + [H] | 3.724 |
| C-H | C=CC[CH]C(C)C(N)=O + [H] | 4.310 |
| C-H | C=CCC[C](C)C(N)=O + [H] | 4.036 |
| C-H | [CH2]C(CCC=C)C(N)=O + [H] | 4.439 |
| N-H | C=CCCC(C)C([NH])=O + [H] | 4.929 |

**C1CC2CSC2N1**

| bond | radicals formed | bond dissociation enthalpy (eV) |
| --- | --- | --- |
| C-H | [CH]1CC2CSC2N1 + [H] | 3.962 |
| C-H | [CH]1CNC2SCC12 + [H] | 4.211 |
| C-H | C1C[C]2CSC2N1 + [H] | 4.254 |
| C-H | [CH]1SC2NCCC12 + [H] | 3.943 |
| C-H | C1CC2CS[C]2N1 + [H] | 4.129 |
| N-H | C1CC2CSC2[N]1 + [H] | 4.049 |

**NCc1cnc(Br)s1**

| bond | radicals formed | bond dissociation enthalpy (eV) |
| --- | --- | --- |
| C-N | [NH2] + [CH2]c1cnc(Br)s1 | 3.114 |
| C-C | [CH2]N + Brc1nc[c]s1 | 4.415 |
| C-Br | NCc1cn[c]s1 + [Br] | 3.395 |
| N-H | [NH]Cc1cnc(Br)s1 + [H] | 4.393 |
| C-H | N[CH]c1cnc(Br)s1 + [H] | 3.431 |
| C-H | NCc1[c]nc(Br)s1 + [H] | 4.966 |

**NCC1(N)COCO1**

| bond | radicals formed | bond dissociation enthalpy (eV) |
| --- | --- | --- |
| C-N | [NH2] + [CH2]C1(N)COCO1 | 3.851 |
| C-C | [CH2]N + N[C]1COCO1 | 3.621 |
| C-N | NC[C]1COCO1 + [NH2] | 3.977 |
| N-H | [NH]CC1(N)COCO1 + [H] | 4.420 |
| C-H | N[CH]C1(N)COCO1 + [H] | 3.999 |
| N-H | [NH]C1(CN)COCO1 + [H] | 4.508 |
| C-H | NCC1(N)[CH]OCO1 + [H] | 4.145 |
| C-H | NCC1(N)CO[CH]O1 + [H] | 4.118 |

**CN(C)CC#CCCl**

| bond | radicals formed | bond dissociation enthalpy (eV) |
| --- | --- | --- |
| C-N | [CH3] + C[N]CC#CCCl | 3.501 |
| C-N | C[N]C + [CH2]C#CCCl | 2.940 |
| C-C | [CH2]N(C)C + [C]#CCCl | 5.074 |
| C-C | [C]#CCN(C)C + [CH2]Cl | 5.173 |
| C-Cl | [CH2]C#CCN(C)C + [Cl] | 3.038 |
| C-H | [CH2]N(C)CC#CCCl + [H] | 4.057 |
| C-H | CN(C)[CH]C#CCCl + [H] | 3.466 |
| C-H | CN(C)CC#C[CH]Cl + [H] | 3.762 |

**C=CCS(=O)(=O)NCC**

| bond | radicals formed | bond dissociation enthalpy (eV) |
| --- | --- | --- |
| C-C | [CH]=C + [CH2]S(=O)(=O)NCC | 4.486 |
| C-S | [CH2]C=C + CCN[S](=O)=O | 2.597 |
| N-S | C=CC[S](=O)=O + CC[NH] | 3.255 |
| C-N | C=CCS([NH])(=O)=O + [CH2]C | 3.864 |
| C-C | [CH2]NS(=O)(=O)CC=C + [CH3] | 3.694 |
| C-H | [CH]=CCS(=O)(=O)NCC + [H] | 4.829 |
| C-H | C=[C]CS(=O)(=O)NCC + [H] | 4.727 |
| C-H | C=C[CH]S(=O)(=O)NCC + [H] | 3.806 |
| N-H | C=CCS(=O)(=O)[N]CC + [H] | 4.370 |
| C-H | C=CCS(=O)(=O)N[CH]C + [H] | 4.123 |
| C-H | [CH2]CNS(=O)(=O)CC=C + [H] | 4.445 |